# Bond lengths and angles, calculated (gas phase, atoms numbered as in the SMILES, hydrogens last)

## N#Cc1cccnc1O

bond    length (Å)
N1#C2   1.158
C2-C3   1.429
C3:C4   1.389
C4:C5   1.389
C5:C6   1.385
C6:N7   1.338
N7:C8   1.320
C8-O9   1.339
C8:C3   1.404
C4-H10  1.080
C5-H11  1.079
C6-H12  1.081
O9-H13  0.965

angle     value (degrees)
N1-C2-C3  178.6
C2-C3-C4  121.4
C2-C3-C8  120.9
C4-C3-C8  117.7
C3-C4-C5  119.2
C4-C5-C6  118.2
C5-C6-N7  123.6
C6-N7-C8  117.8
N7-C8-O9  118.1
N7-C8-C3  123.5
O9-C8-C3  118.4

## N#Cc1cccnc1ON=O

bond     length (Å)
N1#C2    1.158
C2-C3    1.430
C3:C4    1.390
C4:C5    1.388
C5:C6    1.387
C6:N7    1.338
N7:C8    1.321
C8-O9    1.350
O9-N10   1.561
N10=O11  1.142
C8:C3    1.405
C4-H12   1.080
C5-H13   1.079
C6-H14   1.081

angle       value (degrees)
N1-C2-C3    178.6
C2-C3-C4    121.3
C2-C3-C8    120.7
C4-C3-C8    118.0
C3-C4-C5    118.8
C4-C5-C6    118.3
C5-C6-N7    123.8
C6-N7-C8    117.5
N7-C8-O9    118.6
N7-C8-C3    123.6
O9-C8-C3    117.7
C8-O9-N10   109.8
O9-N10-O11  109.0

## N#Cc1ncccc1-c1ccc(Cl)cc1

bond      length (Å)
N1#C2     1.157
C2-C3     1.445
C3:N4     1.338
N4:C5     1.329
C5:C6     1.392
C6:C7     1.384
C7:C8     1.397
C8-C9     1.478
C9:C10    1.396
C10:C11   1.388
C11:C12   1.388
C12-Cl13  1.729
C12:C14   1.389
C14:C15   1.388
C8:C3     1.402
C15:C9    1.397
C5-H16    1.081
C6-H17    1.080
C7-H18    1.081
C10-H19   1.080
C11-H20   1.080
C14-H21   1.080
C15-H22   1.082

angle       value (degrees)
N1-C2-C3    179.7
C2-C3-N4    114.8
C2-C3-C8    120.6
N4-C3-C8    124.6
C3-N4-C5    117.4
N4-C5-C6    123.2
C5-C6-C7    118.6
C6-C7-C8    119.9
C7-C8-C9    120.5
C7-C8-C3    116.2
C9-C8-C3    123.2
C8-C9-C10   121.6
C8-C9-C15   119.6
C10-C9-C15  118.9

## N#Cc1ncccc1C(F)F

bond    length (Å)
N1#C2   1.157
C2-C3   1.445
C3:N4   1.339
N4:C5   1.329
C5:C6   1.394
C6:C7   1.382
C7:C8   1.392
C8-C9   1.499
C9-F10  1.358
C9-F11  1.358
C8:C3   1.392
C5-H12  1.082
C6-H13  1.080
C7-H14  1.081
C9-H15  1.087

angle       value (degrees)
N1-C2-C3    177.3
C2-C3-N4    115.8
C2-C3-C8    120.0
N4-C3-C8    124.1
C3-N4-C5    116.9
N4-C5-C6    123.7
C5-C6-C7    118.7
C6-C7-C8    118.8
C7-C8-C9    119.8
C7-C8-C3    117.9
C9-C8-C3    122.3
C8-C9-F10   109.5
C8-C9-F11   109.5
F10-C9-F11  106.7